Computed proton affinities (gas phase, 298.15 K, from a machine-learned potential, ±1.9 kJ/mol):

**CC(=O)n1cnnc1**

ion formed: atom; proton affinity (kJ/mol)
- CC(=O)n1cn[nH+]c1: N; 905.3
- CC(=[OH+])n1cnnc1: O; 764.0

**CC1(F)CCNCC1**

- CC1(F)CC[NH2+]CC1: N; 943.4

**O=[N+]([O-])CNCCl**

- O=[N+]([O-])C[NH2+]CCl: N; 807.2

**CO[SiH2]CCl**

- C[OH+][SiH2]CCl: O; 799.8